Calculated geometry (gas phase, Å, at the energy minimum)

39
C14H18N4O3
H 2.031 -1.000 -1.281
H 2.088 0.564 -2.083
H -1.870 1.665 -2.616
O -1.344 -0.676 0.352
C 0.459 2.584 -1.973
N -0.818 -2.998 1.842
C 1.285 -4.327 2.797
H -0.184 -1.494 -2.221
H -2.535 2.942 1.259
C -0.824 2.434 0.064
C 0.437 -2.622 1.619
C -0.921 -4.097 2.586
C 1.345 1.348 0.589
H 0.932 -1.072 -3.529
N 0.078 -4.811 3.097
H -2.944 2.495 -0.392
H -0.699 3.484 -0.221
O 1.641 2.817 -2.001
C 0.169 2.120 1.213
C 0.636 0.507 -0.489
H 0.496 3.023 1.726
H -0.335 1.492 1.951
N 0.719 -1.506 0.863
H 1.709 -1.345 0.773
H -2.494 1.242 0.769
H -0.241 3.196 -2.575
H -1.899 0.177 -1.649
C -2.288 2.258 0.446
C 1.422 -0.162 -1.625
C -1.254 0.918 -2.117
H 2.052 2.019 0.108
C -0.146 -0.592 0.262
C -0.300 1.561 -1.120
H 1.883 0.757 1.329
N 1.535 -3.248 2.070
H -1.926 -4.440 2.794
C 0.415 -0.683 -2.655
H 2.141 -4.863 3.182
O -0.451 0.333 -3.142

Structure: C[C@H]1CC[C@]2(C(=O)Nc3ncncn3)CCOC[C@@]12C=O